**Bond lengths and angles (computed, isolated molecules, atoms numbered as in the SMILES, hydrogens last)**

C=C[C@@H]1CSC[C@@H](Cl)[C@]1(N)OC:

bond     length (Å)
C1=C2    1.333
C2-C3    1.500
C3-C4    1.530
C4-S5    1.804
S5-C6    1.800
C6-C7    1.518
C7-Cl8   1.793
C7-C9    1.541
C9-N10   1.442
C9-O11   1.423
O11-C12  1.419
C9-C3    1.545

angle       value (degrees)
C1-C2-C3    124.0
C2-C3-C4    109.2
C2-C3-C9    110.4
C4-C3-C9    112.2
C3-C4-S5    113.0
C4-S5-C6    97.4
S5-C6-C7    113.7
C6-C7-Cl8   110.5
C6-C7-C9    112.9
Cl8-C7-C9   111.3
C7-C9-N10   108.5
C7-C9-O11   108.3
C7-C9-C3    112.3
N10-C9-O11  109.9

C=C[C@@H]1CSC[C@H](Cl)[C@@]1(N)OC:

bond     length (Å)
C1=C2    1.333
C2-C3    1.505
C3-C4    1.524
C4-S5    1.802
S5-C6    1.802
C6-C7    1.515
C7-Cl8   1.799
C7-C9    1.538
C9-N10   1.430
C9-O11   1.430
O11-C12  1.415
C9-C3    1.554

angle       value (degrees)
C1-C2-C3    125.8
C2-C3-C4    113.1
C2-C3-C9    109.3
C4-C3-C9    112.1
C3-C4-S5    112.2
C4-S5-C6    97.1
S5-C6-C7    110.5
C6-C7-Cl8   108.5
C6-C7-C9    113.7
Cl8-C7-C9   109.5
C7-C9-N10   109.5
C7-C9-O11   110.7
C7-C9-C3    110.2
N10-C9-O11  107.8

C=C[C@@H]1CSC[C@H](Cl)[C@]1(N)OC:

bond     length (Å)
C1=C2    1.334
C2-C3    1.504
C3-C4    1.526
C4-S5    1.803
S5-C6    1.805
C6-C7    1.515
C7-Cl8   1.799
C7-C9    1.538
C9-N10   1.427
C9-O11   1.430
O11-C12  1.411
C9-C3    1.555

angle       value (degrees)
C1-C2-C3    123.9
C2-C3-C4    110.0
C2-C3-C9    113.3
C4-C3-C9    111.1
C3-C4-S5    112.5
C4-S5-C6    98.0
S5-C6-C7    110.9
C6-C7-Cl8   108.0
C6-C7-C9    113.7
Cl8-C7-C9   110.0
C7-C9-N10   108.5
C7-C9-O11   103.5
C7-C9-C3    108.3
N10-C9-O11  116.0